## Geometry, computed (gas phase, Å, at the energy minimum)

32
C10H16N4OS
H 2.72 0.02 -2.54
C 1.93 -0.19 -1.82
N 0.00 -2.35 -0.37
N -2.44 0.80 0.87
C 0.89 -0.61 0.92
C -0.80 -2.22 0.82
C 1.30 -1.80 0.06
O -0.34 -1.04 1.54
N -3.67 0.28 0.63
H -0.39 -1.77 -1.10
H 2.29 -2.34 -1.75
C -3.53 2.25 -0.27
C 1.77 0.96 -0.84
H -0.63 -3.07 1.48
H 1.75 -2.56 0.71
H -0.10 1.47 2.01
H 2.69 1.10 -0.27
C 0.29 1.82 1.06
C 2.26 -1.49 -1.07
H 1.19 2.41 1.27
H -1.85 -2.11 0.59
H -1.74 0.21 1.32
H -0.26 0.46 -0.50
N -4.33 1.17 -0.05
H 3.26 -1.39 -0.64
H 1.57 1.90 -1.36
C 0.62 0.66 0.11
S -0.88 3.02 0.38
H -3.88 3.11 -0.82
C -2.31 2.02 0.31
H 1.61 -0.41 1.72
H 1.01 -0.31 -2.40
SMILES: c1nn[nH]c1SC[C@H]1CCC[C@@H]2NCO[C@H]12